Computed conformers (gas phase, atoms numbered as in the SMILES, hydrogens last, from a machine-learned potential, ±0.1 kcal/mol):

COCC(C)(C)C(=O)[C@H](NO)[C@@H](c1nnon1)[C@H](F)Br:

| conformer | shape | relative energy (kcal/mol) |
| --- | --- | --- |
| 1 | C1-O2-C3-C4 175°; O2-C3-C4-C5 -170°; C3-C4-C7-O8 140°; C4-C7-C9-N10 -80°; C7-C9-N10-O11 -79° | 0.00 |
| 2 | C1-O2-C3-C4 176°; O2-C3-C4-C5 64°; C3-C4-C7-O8 149°; C4-C7-C9-N10 -61°; C7-C9-N10-O11 -76° | 0.04 |
| 3 | C1-O2-C3-C4 176°; O2-C3-C4-C5 63°; C3-C4-C7-O8 166°; C4-C7-C9-N10 -111°; C7-C9-N10-O11 67° | 1.00 |
| 4 | C1-O2-C3-C4 179°; O2-C3-C4-C5 177°; C3-C4-C7-O8 -179°; C4-C7-C9-N10 -107°; C7-C9-N10-O11 67° | 2.50 |
| 5 | C1-O2-C3-C4 -171°; O2-C3-C4-C5 -53°; C3-C4-C7-O8 18°; C4-C7-C9-N10 -100°; C7-C9-N10-O11 -84°; hydrogen bond N10-H···N17 2.29 Å | 3.10 |

COCC(C)(C)C(=O)[C@H](NO)[C@@H](c1nnon1)[C@@H](F)Br:

| conformer | shape | relative energy (kcal/mol) |
| --- | --- | --- |
| 1 | C1-O2-C3-C4 76°; O2-C3-C4-C5 -91°; C3-C4-C7-O8 -99°; C4-C7-C9-N10 -58°; C7-C9-N10-O11 -77°; hydrogen bond O11-H···O2 1.89 Å | 0.00 |
| 2 | C1-O2-C3-C4 -179°; O2-C3-C4-C5 -176°; C3-C4-C7-O8 -58°; C4-C7-C9-N10 -64°; C7-C9-N10-O11 -67°; hydrogen bond N10-H···N14 2.21 Å; hydrogen bond O11-H···O2 1.94 Å | 1.05 |
| 3 | C1-O2-C3-C4 179°; O2-C3-C4-C5 -62°; C3-C4-C7-O8 -133°; C4-C7-C9-N10 -97°; C7-C9-N10-O11 145°; hydrogen bond N10-H···O2 2.02 Å | 1.64 |
| 4 | C1-O2-C3-C4 -179°; O2-C3-C4-C5 180°; C3-C4-C7-O8 54°; C4-C7-C9-N10 -107°; C7-C9-N10-O11 61° | 2.25 |
| 5 | C1-O2-C3-C4 173°; O2-C3-C4-C5 -64°; C3-C4-C7-O8 -118°; C4-C7-C9-N10 -117°; C7-C9-N10-O11 71°; hydrogen bond O11-H···O2 1.89 Å | 3.50 |

CO[C@H]1[C@H](C(C)(C)C)[C@@H]1S(=O)(=O)Nc1ccnnn1:

| conformer | shape | relative energy (kcal/mol) |
| --- | --- | --- |
| 1 | C1-O2-C3-C4 -152°; C3-C4-C5-C6 -33°; C4-C9-S10-O11 -60°; C9-S10-N13-C14 -61°; S10-N13-C14-C15 -37° | 0.00 |
| 2 | C1-O2-C3-C4 -156°; C3-C4-C5-C6 -36°; C4-C9-S10-O11 171°; C9-S10-N13-C14 -66°; S10-N13-C14-C15 -44° | 0.23 |
| 3 | C1-O2-C3-C4 85°; C3-C4-C5-C6 -157°; C4-C9-S10-O11 171°; C9-S10-N13-C14 -59°; S10-N13-C14-C15 -29° | 1.29 |
| 4 | C1-O2-C3-C4 84°; C3-C4-C5-C6 85°; C4-C9-S10-O11 170°; C9-S10-N13-C14 -61°; S10-N13-C14-C15 -37° | 1.31 |

CO[C@H]1[C@@H](C(C)(C)C)[C@H]1S(=O)(=O)Nc1ccnnn1:

| conformer | shape | relative energy (kcal/mol) |
| --- | --- | --- |
| 1 | C1-O2-C3-C4 -158°; C3-C4-C5-C6 -72°; C4-C9-S10-O11 47°; C9-S10-N13-C14 -59°; S10-N13-C14-C15 -34° | 0.00 |
| 2 | C1-O2-C3-C4 -161°; C3-C4-C5-C6 -72°; C4-C9-S10-O11 68°; C9-S10-N13-C14 63°; S10-N13-C14-C15 27° | 0.12 |
| 3 | C1-O2-C3-C4 -165°; C3-C4-C5-C6 47°; C4-C9-S10-O11 77°; C9-S10-N13-C14 -72°; S10-N13-C14-C15 -49° | 1.08 |
| 4 | C1-O2-C3-C4 98°; C3-C4-C5-C6 160°; C4-C9-S10-O11 -48°; C9-S10-N13-C14 -126°; S10-N13-C14-C15 -26°; hydrogen bond N13-H···O2 1.88 Å | 2.17 |

CO[C@H]1[C@@H](C(C)(C)C)[C@@H]1S(=O)(=O)Nc1ccnnn1:

| conformer | shape | relative energy (kcal/mol) |
| --- | --- | --- |
| 1 | C1-O2-C3-C4 -154°; C3-C4-C5-C6 -70°; C4-C9-S10-O11 101°; C9-S10-N13-C14 -61°; S10-N13-C14-C15 -38° | 0.00 |
| 2 | C1-O2-C3-C4 -156°; C3-C4-C5-C6 171°; C4-C9-S10-O11 -37°; C9-S10-N13-C14 -63°; S10-N13-C14-C15 -42° | 0.01 |
| 3 | C1-O2-C3-C4 -153°; C3-C4-C5-C6 -71°; C4-C9-S10-O11 -176°; C9-S10-N13-C14 69°; S10-N13-C14-C15 158° | 2.14 |

N[C@H](/N=N/[C@H]1CC[C@H]2CSC[C@@H]2C1)S(=O)(=O)c1ncc(O)nn1:

| conformer | shape | relative energy (kcal/mol) |
| --- | --- | --- |
| 1 | H24-N1-C2-N3 174°; N1-C2-N3-N4 155°; N3-N4-C5-C6 132°; N1-C2-S14-O15 -53°; C2-S14-C17-N18 58°; N4 on C5 axial; C9 on C8 equatorial; C11 on C12 equatorial | 0.00 |
| 2 | H24-N1-C2-N3 54°; N1-C2-N3-N4 76°; N3-N4-C5-C6 -147°; N1-C2-S14-O15 -78°; C2-S14-C17-N18 -152°; N4 on C5 axial; C9 on C8 equatorial; C11 on C12 equatorial | 3.71 |
| 3 | H24-N1-C2-N3 -63°; N1-C2-N3-N4 139°; N3-N4-C5-C6 -122°; N1-C2-S14-O15 168°; C2-S14-C17-N18 84°; N4 on C5 axial; C9 on C8 equatorial; C11 on C12 equatorial | 6.20 |
| 4 | H24-N1-C2-N3 180°; N1-C2-N3-N4 140°; N3-N4-C5-C6 122°; N1-C2-S14-O15 63°; C2-S14-C17-N18 -118° | 12.16 |
| 5 | H24-N1-C2-N3 50°; N1-C2-N3-N4 145°; N3-N4-C5-C6 143°; N1-C2-S14-O15 50°; C2-S14-C17-N18 -52°; N4 on C5 axial; C9 on C8 equatorial; C11 on C12 equatorial | 13.19 |